## Addition of methanol to the carbonyl group with CO by substituent (computed, isolated molecules, 298.15 K, ±4 kJ/mol)

substituent: molecule, product, reaction enthalpy (kJ/mol)
- H: CC(=O)C(O)CC(=O)O, COC(C)(O)C(O)CC(=O)O, -41
- 2-furyl: O=C(O)CC(O)C(=O)Cc1ccco1, COC(O)(Cc1ccco1)C(O)CC(=O)O, -40
- carboxy: O=C(O)CC(=O)C(O)CC(=O)O, COC(O)(CC(=O)O)C(O)CC(=O)O, -39
- 4-methylphenyl: Cc1ccc(CC(=O)C(O)CC(=O)O)cc1, COC(O)(Cc1ccc(C)cc1)C(O)CC(=O)O, -31
- isopropyl: CC(C)CC(=O)C(O)CC(=O)O, COC(O)(CC(C)C)C(O)CC(=O)O, -30
- carboxymethyl: O=C(O)CCC(=O)C(O)CC(=O)O, COC(O)(CCC(=O)O)C(O)CC(=O)O, -30